## Reaction enthalpies from bond strengths, computed (gas phase, 298.15 K, bond dissociation enthalpies in kJ/mol, ±2 kJ/mol)

C=Cc1nc(C)cs1 + Cl → CCl + C=Cc1nccs1; broken C-C in C=Cc1nc(C)cs1 447.8, Cl-H in Cl 431.1; formed C-Cl in CCl 349.7, C-H in C=Cc1nccs1 479.2; ΔH 878.9 - 828.9 = 50.0 kJ/mol